A relaxed molecule: calculated positions (nm); atoms in the order of the SMILES, hydrogens last

atom x y z
O1 -0.1273 0.3551 -0.0581
C2 -0.0188 0.3626 0.0235
C3 0.0643 0.2605 0.0440
O4 0.0427 0.1430 -0.0236
C5 0.0728 0.0270 0.0533
C6 0.0467 -0.0942 -0.0312
C7 -0.0994 -0.1294 -0.0669
C8 -0.0636 -0.2782 -0.0463
C9 0.0581 -0.2323 0.0370
H10 -0.1288 0.2657 -0.0940
H11 -0.0042 0.4591 0.0689
H12 0.1510 0.2671 0.1082
H13 0.1776 0.0306 0.0851
H14 0.0098 0.0252 0.1429
H15 0.1081 -0.0906 -0.1213
H16 -0.1672 -0.0938 0.0108
H17 -0.1370 -0.0984 -0.1641
H18 -0.0321 -0.3245 -0.1396
H19 -0.1370 -0.3421 0.0021
H20 0.1516 -0.2869 0.0265
H21 0.0326 -0.2252 0.1428

Bonds of each atom but hydrogen, with their lengths:
O1: C2 0.1360, H10 0.0964
C2: O1 0.1360, C3 0.1332, H11 0.1076
C3: C2 0.1332, O4 0.1373, H12 0.1081
O4: C3 0.1373, C5 0.1424
C5: O4 0.1424, C6 0.1500, H13 0.1096, H14 0.1095
C6: C5 0.1500, C7 0.1545, C9 0.1544, H15 0.1091
C7: C6 0.1545, C8 0.1544, H16 0.1091, H17 0.1087
C8: C7 0.1544, C9 0.1545, H18 0.1088, H19 0.1087
C9: C6 0.1544, C8 0.1545, H20 0.1088, H21 0.1091

Double bond: C2=C3

SMILES: O/C=C\OCC1CCC1